**Conformers (computed, isolated molecules, atoms numbered as in the SMILES, hydrogens last, ±0.1 kcal/mol)**

N#CC[C@H](Br)CC(=O)O:

| conformer | shape | relative energy (kcal/mol) |
| --- | --- | --- |
| 1 | C2-C3-C4-Br5 69°; C3-C4-C6-C7 -66°; C4-C6-C7-O8 -3°; C6-C7-O9-H15 180° | 0.00 |
| 2 | C2-C3-C4-Br5 -177°; C3-C4-C6-C7 -170°; C4-C6-C7-O8 26°; C6-C7-O9-H15 -177° | 0.67 |
| 3 | C2-C3-C4-Br5 -179°; C3-C4-C6-C7 60°; C4-C6-C7-O8 -23°; C6-C7-O9-H15 177° | 0.80 |
| 4 | C2-C3-C4-Br5 -177°; C3-C4-C6-C7 -180°; C4-C6-C7-O8 -134°; C6-C7-O9-H15 180° | 1.38 |
| 5 | C2-C3-C4-Br5 67°; C3-C4-C6-C7 -64°; C4-C6-C7-O8 154°; C6-C7-O9-H15 -177° | 2.45 |

COC(=O)c1cc(OCNC(C)=O)cnc1/C=N/O:

| conformer | shape | relative energy (kcal/mol) |
| --- | --- | --- |
| 1 | C1-O2-C3-O4 6°; O2-C3-C5-C6 -111°; C6-C7-O8-C9 9°; C7-O8-C9-N10 72°; O8-C9-N10-C11 -119° | 0.00 |
| 2 | C1-O2-C3-O4 -8°; O2-C3-C5-C6 120°; C6-C7-O8-C9 172°; C7-O8-C9-N10 -69°; O8-C9-N10-C11 -87° | 2.04 |
| 3 | C1-O2-C3-O4 7°; O2-C3-C5-C6 -128°; C6-C7-O8-C9 -1°; C7-O8-C9-N10 -178°; O8-C9-N10-C11 -74° | 2.90 |
| 4 | C1-O2-C3-O4 -1°; O2-C3-C5-C6 -24°; C6-C7-O8-C9 175°; C7-O8-C9-N10 -70°; O8-C9-N10-C11 -89° | 3.20 |
| 5 | C1-O2-C3-O4 -8°; O2-C3-C5-C6 118°; C6-C7-O8-C9 180°; C7-O8-C9-N10 -180°; O8-C9-N10-C11 -74° | 3.23 |

C=C[C@H](C#N)OC/C=C\Cl:

| conformer | shape | relative energy (kcal/mol) |
| --- | --- | --- |
| 1 | C1-C2-C3-C4 -1°; C2-C3-O6-C7 64°; C3-O6-C7-C8 178°; O6-C7-C8-C9 138° | 0.00 |
| 2 | C1-C2-C3-C4 126°; C2-C3-O6-C7 -169°; C3-O6-C7-C8 73°; O6-C7-C8-C9 -112° | 0.01 |
| 3 | C1-C2-C3-C4 -1°; C2-C3-O6-C7 -169°; C3-O6-C7-C8 -178°; O6-C7-C8-C9 -135° | 0.10 |
| 4 | C1-C2-C3-C4 1°; C2-C3-O6-C7 64°; C3-O6-C7-C8 -179°; O6-C7-C8-C9 -141° | 0.40 |
| 5 | C1-C2-C3-C4 123°; C2-C3-O6-C7 -174°; C3-O6-C7-C8 174°; O6-C7-C8-C9 142° | 0.96 |